## Conformers (computed, gas phase, atoms numbered as in the SMILES, hydrogens last, from a machine-learned potential, ±0.1 kcal/mol)

### CC(C)C(=O)CCC(=O)[C@H]1CO1

conformer,shape,energy above the lowest (kcal/mol)
1,C1-C2-C4-O5 89°; C2-C4-C6-C7 164°; C4-C6-C7-C8 -64°; C6-C7-C8-O9 -28°; C7-C8-C10-C11 -55°,0.00
2,C1-C2-C4-O5 -93°; C2-C4-C6-C7 -161°; C4-C6-C7-C8 69°; C6-C7-C8-O9 3°; C7-C8-C10-C11 -58°,1.84
3,C1-C2-C4-O5 -92°; C2-C4-C6-C7 -165°; C4-C6-C7-C8 -166°; C6-C7-C8-O9 10°; C7-C8-C10-C11 -44°,3.07

### CC(C)C(=O)CCC(=O)CO

conformer,shape,energy above the lowest (kcal/mol)
1,C1-C2-C4-O5 -89°; C2-C4-C6-C7 -168°; C4-C6-C7-C8 63°; C6-C7-C8-O9 29°; C7-C8-C10-O11 -174°; hydrogen bond O11-H···O9 2.04 Å,0.00
2,C1-C2-C4-O5 124°; C2-C4-C6-C7 -166°; C4-C6-C7-C8 62°; C6-C7-C8-O9 28°; C7-C8-C10-O11 -173°; hydrogen bond O11-H···O9 2.04 Å,0.57
3,C1-C2-C4-O5 -96°; C2-C4-C6-C7 -168°; C4-C6-C7-C8 62°; C6-C7-C8-O9 31°; C7-C8-C10-O11 -174°; hydrogen bond O11-H···O9 2.04 Å,0.85
4,C1-C2-C4-O5 -34°; C2-C4-C6-C7 173°; C4-C6-C7-C8 65°; C6-C7-C8-O9 54°; C7-C8-C10-O11 24°; hydrogen bond O11-H···O5 2.02 Å,1.39